## Calculated tautomeric equilibria (isolated molecules, 298.15 K, from a machine-learned potential, ±0.6 kcal/mol)

tautomer A: tautomer B, ΔH (A to B) (kcal/mol), ΔG (A to B) (kcal/mol), B at equilibrium (%)
- CC(=O)C1CCCC(S(C)(=O)=O)O1: C=C(O)C1CCCC(S(C)(=O)=O)O1, 11.2, 11.7, <1
- CC(=O)C1CCCC(S(C)(=O)=O)O1: CC(O)=C1CCCC(S(C)(=O)=O)O1, 8.1, 8.5, <1